**Computed isomers of C15H15N3O4 (gas phase, 298.15 K, ±0.3 kcal/mol)**

isomer: ΔH relative to the lowest isomer listed (kcal/mol)
COC(=O)[C@@H]1Cc2ccccc2C[C@H]1C(=O)Nc1ncon1: 0.0
COC(=O)[C@@H]1Cc2ccccc2C[C@@H]1C(=O)Nc1ncon1: 1.0